**Geometry, calculated (gas phase, Å, at the energy minimum)**

44
C14H22N2O5S
O -2.271 -2.532 1.539
C -1.793 0.164 -4.065
H -3.348 -1.420 -0.815
H 1.303 2.442 0.154
C 1.461 -0.195 -0.265
S 3.624 2.177 -0.399
C 0.424 -1.046 3.895
O -3.205 -0.842 2.530
H 3.500 -1.038 1.292
H 5.365 0.816 0.578
N -0.738 -0.882 0.151
O 2.103 -1.020 -0.867
O 0.140 1.077 2.365
H 2.300 2.574 1.598
H -1.785 -1.316 -2.534
H -0.999 -0.269 -4.672
C -0.215 0.088 -2.145
O 1.344 -0.760 2.830
H 0.074 1.069 -2.535
C 1.058 0.330 2.122
H 0.835 -1.908 4.407
C 4.372 0.614 0.187
H 3.741 0.429 2.245
H -4.033 0.017 -0.058
H -1.741 1.249 -4.171
H -0.769 -1.788 -0.299
C -1.643 -0.233 -2.600
C 0.007 0.104 -0.635
C -2.038 -0.426 0.551
N -2.534 -1.344 1.643
H 0.349 -0.194 4.565
H -1.928 0.541 1.036
H -0.557 -1.276 3.489
C 2.029 0.529 0.970
H -2.750 -0.169 -4.466
H -2.444 1.434 -1.462
C -3.129 -0.393 -0.512
C -2.738 0.419 -1.747
H -3.636 0.525 -2.359
C 2.166 2.026 0.667
H 0.468 -0.637 -2.591
H 4.447 -0.062 -0.659
H -0.264 1.077 -0.224
C 3.450 0.048 1.266
SMILES: COC(=O)[C@]1(C(=O)[C@H]2C[C@H](C)CC[C@@H]([N+](=O)[O-])N2)CCSC1

44
C14H22N2O5S
C 2.144 0.200 4.109
C -0.023 -0.542 2.753
H -0.141 -1.477 2.213
H -1.483 2.688 -0.632
O 0.083 2.567 1.329
H 4.035 -1.666 0.536
H -1.741 0.584 0.540
H -2.249 -1.154 -0.545
C -1.274 0.202 -3.061
C -2.287 2.486 -3.126
H 2.544 1.731 2.604
H 2.978 -0.410 3.767
C -1.292 -1.333 -1.028
H -1.681 0.223 -4.073
S 0.694 -0.851 4.401
C -0.793 0.781 0.023
C -1.416 -1.233 -2.548
H -0.085 2.103 -1.505
O 2.409 0.249 0.132
H -2.964 2.188 -3.926
C -1.945 1.303 -2.226
O 2.198 -1.521 1.497
H 3.301 -3.173 1.163
H 1.038 1.942 3.494
C 1.705 1.202 3.056
H -0.215 0.454 -3.161
H 2.659 -2.410 -0.314
N -0.297 -0.516 -0.414
C -1.049 1.797 -1.085
H 0.524 -0.416 -0.999
H -0.643 -1.854 -3.004
O 0.171 -3.140 -0.719
H -2.380 -1.653 -2.837
H -1.381 2.886 -3.584
H -1.001 -0.081 2.892
C 1.904 -0.292 1.092
C 0.101 1.379 1.117
C 0.915 0.419 1.996
O -1.959 -3.522 -0.545
C 3.117 -2.235 0.655
H 2.415 0.684 5.044
H -2.881 0.916 -1.805
N -0.997 -2.791 -0.718
H -2.758 3.289 -2.560
SMILES: COC(=O)[C@]1(C(=O)[C@H]2C[C@@H](C)CC[C@@H]([N+](=O)[O-])N2)CCSC1

30
C13H15NO
H 1.653 -0.301 -2.418
H -2.768 2.053 -0.277
C 3.721 -1.078 0.152
C -1.043 0.797 0.141
C 1.037 -1.315 -0.628
C 2.803 -1.706 0.985
H -0.481 -1.889 -2.017
C -1.493 3.161 0.996
H -1.293 2.608 -1.015
H -1.171 -0.848 1.554
H -1.992 4.133 0.837
C -1.082 -0.030 -1.144
C 1.971 -0.691 -1.459
C 1.472 -1.822 0.594
C -0.409 -1.402 -1.043
C -1.707 0.071 1.321
H -0.591 0.547 -1.931
H -2.121 -0.164 -1.455
N -4.197 -0.515 0.757
H 4.009 -0.090 -1.733
C -3.101 -0.270 1.032
C 3.300 -0.573 -1.075
H 0.765 -2.322 1.245
H -1.675 0.699 2.209
H -0.004 0.958 0.434
O -0.836 2.970 1.992
H -0.953 -2.039 -0.344
C -1.691 2.153 -0.102
H 4.754 -0.986 0.453
H 3.121 -2.107 1.937
SMILES: N#CC[C@H](CC=O)CCc1ccccc1

31
C15H16
C 2.526 1.274 2.181
C 3.423 0.757 1.252
H 0.537 2.003 2.518
C 3.016 0.569 -0.064
H 4.431 0.508 1.551
H -1.845 -0.060 -2.245
C -0.093 -2.890 -0.295
C 1.719 0.892 -0.447
H 0.032 -3.904 -2.184
H -0.347 -1.646 1.435
H -3.285 1.821 0.728
H 0.403 -3.678 0.255
C 1.231 1.597 1.792
C -1.160 -0.713 -0.312
H 1.403 0.732 -1.470
H -3.146 1.217 -0.918
H -1.474 0.343 1.488
H -1.095 -2.080 -3.424
C -0.521 -1.746 0.371
C 0.811 1.411 0.475
H -3.701 0.142 0.363
H -0.959 2.599 0.606
H 3.707 0.168 -0.792
C -0.611 1.705 0.084
C -0.298 -3.016 -1.664
C -3.011 0.952 0.131
C -1.569 0.545 0.417
H -0.669 1.911 -0.987
H 2.835 1.429 3.205
C -1.357 -0.850 -1.688
C -0.931 -1.991 -2.359
SMILES: C[C@H](Cc1ccccc1)c1ccccc1